## Calculated bond dissociation enthalpies (isolated molecules, 298.15 K, ±2 kJ/mol)

### CC(=O)Oc1ccccc1C(C)=O

| bond | radicals formed | bond dissociation enthalpy (kJ/mol) |
| --- | --- | --- |
| C-H | CC(=O)Oc1[c]cccc1C(C)=O + hydrogen atom, [H] | 480.5 |
| C-H | CC(=O)Oc1cc[c]cc1C(C)=O + hydrogen atom, [H] | 475.3 |
| C-H | CC(=O)Oc1c[c]ccc1C(C)=O + hydrogen atom, [H] | 473.0 |
| C-H | CC(=O)Oc1ccc[c]c1C(C)=O + hydrogen atom, [H] | 465.7 |
| C-H | [CH2]C(=O)Oc1ccccc1C(C)=O + hydrogen atom, [H] | 414.2 |
| C-O | CC([O])=O + CC(=O)c1[c]cccc1 | 408.4 |
| C-C | CC(=O)Oc1[c]cccc1 + acetyl radical, C[C]=O | 408.2 |
| C-H | [CH2]C(=O)c1ccccc1OC(C)=O + hydrogen atom, [H] | 401.8 |
| C-C | methyl radical, [CH3] + CC(=O)c1ccccc1O[C]=O | 396.7 |
| C-C | CC(=O)Oc1ccccc1[C]=O + methyl radical, [CH3] | 351.1 |
| C-O | acetyl radical, C[C]=O + CC(=O)c1ccccc1[O] | 318.5 |

### CC(=O)Oc1ccccc1C(C)C

| bond | radicals formed | bond dissociation enthalpy (kJ/mol) |
| --- | --- | --- |
| C-H | CC(=O)Oc1[c]cccc1C(C)C + hydrogen atom, [H] | 478.4 |
| C-H | CC(=O)Oc1c[c]ccc1C(C)C + hydrogen atom, [H] | 473.5 |
| C-H | CC(=O)Oc1cc[c]cc1C(C)C + hydrogen atom, [H] | 472.9 |
| C-H | CC(=O)Oc1ccc[c]c1C(C)C + hydrogen atom, [H] | 468.7 |
| C-C | CC(=O)Oc1[c]cccc1 + isopropyl radical, C[CH]C | 429.1 |
| C-H | [CH2]C(C)c1ccccc1OC(C)=O + hydrogen atom, [H] | 425.0 |
| C-O | CC([O])=O + CC(C)c1[c]cccc1 | 417.8 |
| C-H | [CH2]C(=O)Oc1ccccc1C(C)C + hydrogen atom, [H] | 413.7 |
| C-C | methyl radical, [CH3] + CC(C)c1ccccc1O[C]=O | 394.3 |
| C-H | C[C](C)c1ccccc1OC(C)=O + hydrogen atom, [H] | 374.4 |
| C-C | C[CH]c1ccccc1OC(C)=O + methyl radical, [CH3] | 322.9 |
| C-O | acetyl radical, C[C]=O + CC(C)c1ccccc1[O] | 313.3 |

### CC(=O)Oc1ccccc1C(N)=O

| bond | radicals formed | bond dissociation enthalpy (kJ/mol) |
| --- | --- | --- |
| C-H | CC(=O)Oc1[c]cccc1C(N)=O + hydrogen atom, [H] | 479.5 |
| C-H | CC(=O)Oc1cc[c]cc1C(N)=O + hydrogen atom, [H] | 475.2 |
| C-H | CC(=O)Oc1c[c]ccc1C(N)=O + hydrogen atom, [H] | 473.7 |
| C-H | CC(=O)Oc1ccc[c]c1C(N)=O + hydrogen atom, [H] | 467.2 |
| N-H | CC(=O)Oc1ccccc1C([NH])=O + hydrogen atom, [H] | 465.2 |
| C-C | CC(=O)Oc1[c]cccc1 + N[C]=O | 424.2 |
| C-H | [CH2]C(=O)Oc1ccccc1C(N)=O + hydrogen atom, [H] | 413.2 |
| C-N | CC(=O)Oc1ccccc1[C]=O + amino radical, [NH2] | 410.4 |
| C-O | CC([O])=O + NC(=O)c1[c]cccc1 | 408.9 |
| C-C | methyl radical, [CH3] + NC(=O)c1ccccc1O[C]=O | 391.9 |
| C-O | acetyl radical, C[C]=O + NC(=O)c1ccccc1[O] | 301.6 |

### CC(=O)Oc1ccccc1C=O

| bond | radicals formed | bond dissociation enthalpy (kJ/mol) |
| --- | --- | --- |
| C-H | CC(=O)Oc1[c]cccc1C=O + hydrogen atom, [H] | 481.4 |
| C-H | CC(=O)Oc1cc[c]cc1C=O + hydrogen atom, [H] | 476.1 |
| C-H | CC(=O)Oc1ccc[c]c1C=O + hydrogen atom, [H] | 474.6 |
| C-H | CC(=O)Oc1c[c]ccc1C=O + hydrogen atom, [H] | 473.0 |
| C-O | CC([O])=O + O=Cc1[c]cccc1 | 418.3 |
| C-C | CC(=O)Oc1[c]cccc1 + formyl radical, [CH]=O | 417.0 |
| C-H | [CH2]C(=O)Oc1ccccc1C=O + hydrogen atom, [H] | 415.5 |
| C-C | methyl radical, [CH3] + O=[C]Oc1ccccc1C=O | 396.9 |
| C-H | CC(=O)Oc1ccccc1[C]=O + hydrogen atom, [H] | 379.8 |
| C-O | acetyl radical, C[C]=O + [O]c1ccccc1C=O | 321.3 |

### CC(=O)Oc1ccccc1CN

| bond | radicals formed | bond dissociation enthalpy (kJ/mol) |
| --- | --- | --- |
| C-H | CC(=O)Oc1[c]cccc1CN + hydrogen atom, [H] | 478.6 |
| C-H | CC(=O)Oc1c[c]ccc1CN + hydrogen atom, [H] | 473.6 |
| C-H | CC(=O)Oc1cc[c]cc1CN + hydrogen atom, [H] | 473.4 |
| C-H | CC(=O)Oc1ccc[c]c1CN + hydrogen atom, [H] | 470.5 |
| C-O | CC([O])=O + NCc1[c]cccc1 | 423.9 |
| N-H | CC(=O)Oc1ccccc1C[NH] + hydrogen atom, [H] | 421.0 |
| C-H | [CH2]C(=O)Oc1ccccc1CN + hydrogen atom, [H] | 412.5 |
| C-C | CC(=O)Oc1[c]cccc1 + [CH2]N | 410.0 |
| C-C | methyl radical, [CH3] + NCc1ccccc1O[C]=O | 393.5 |
| C-H | CC(=O)Oc1ccccc1[CH]N + hydrogen atom, [H] | 341.9 |
| C-O | acetyl radical, C[C]=O + NCc1ccccc1[O] | 314.2 |
| C-N | [CH2]c1ccccc1OC(C)=O + amino radical, [NH2] | 312.7 |

### CC(=O)Oc1ccccc1F

| bond | radicals formed | bond dissociation enthalpy (kJ/mol) |
| --- | --- | --- |
| C-F | CC(=O)Oc1[c]cccc1 + fluorine atom, [F] | 525.3 |
| C-H | CC(=O)Oc1ccc[c]c1F + hydrogen atom, [H] | 482.4 |
| C-H | CC(=O)Oc1[c]cccc1F + hydrogen atom, [H] | 480.6 |
| C-H | CC(=O)Oc1c[c]ccc1F + hydrogen atom, [H] | 476.1 |
| C-H | CC(=O)Oc1cc[c]cc1F + hydrogen atom, [H] | 475.2 |
| C-O | CC([O])=O + Fc1[c]cccc1 | 418.9 |
| C-H | [CH2]C(=O)Oc1ccccc1F + hydrogen atom, [H] | 413.0 |
| C-C | methyl radical, [CH3] + O=[C]Oc1ccccc1F | 396.6 |
| C-O | acetyl radical, C[C]=O + [O]c1ccccc1F | 317.4 |

### CC(=O)Oc1ccccc1N

| bond | radicals formed | bond dissociation enthalpy (kJ/mol) |
| --- | --- | --- |
| C-H | CC(=O)Oc1[c]cccc1N + hydrogen atom, [H] | 478.6 |
| C-H | CC(=O)Oc1c[c]ccc1N + hydrogen atom, [H] | 476.3 |
| C-H | CC(=O)Oc1ccc[c]c1N + hydrogen atom, [H] | 473.3 |
| C-H | CC(=O)Oc1cc[c]cc1N + hydrogen atom, [H] | 473.0 |
| C-N | CC(=O)Oc1[c]cccc1 + amino radical, [NH2] | 443.1 |
| C-O | CC([O])=O + Nc1[c]cccc1 | 422.8 |
| C-H | [CH2]C(=O)Oc1ccccc1N + hydrogen atom, [H] | 412.1 |
| C-C | methyl radical, [CH3] + Nc1ccccc1O[C]=O | 390.3 |
| N-H | CC(=O)Oc1ccccc1[NH] + hydrogen atom, [H] | 382.6 |
| C-O | acetyl radical, C[C]=O + Nc1ccccc1[O] | 280.6 |

### CC(=O)Oc1ccccc1N(C)C

| bond | radicals formed | bond dissociation enthalpy (kJ/mol) |
| --- | --- | --- |
| C-H | CC(=O)Oc1[c]cccc1N(C)C + hydrogen atom, [H] | 478.5 |
| C-H | CC(=O)Oc1c[c]ccc1N(C)C + hydrogen atom, [H] | 474.8 |
| C-H | CC(=O)Oc1cc[c]cc1N(C)C + hydrogen atom, [H] | 471.6 |
| C-H | CC(=O)Oc1ccc[c]c1N(C)C + hydrogen atom, [H] | 470.1 |
| C-H | [CH2]C(=O)Oc1ccccc1N(C)C + hydrogen atom, [H] | 413.0 |
| C-O | CC([O])=O + CN(C)c1[c]cccc1 | 409.7 |
| C-N | CC(=O)Oc1[c]cccc1 + C[N]C | 397.5 |
| C-C | methyl radical, [CH3] + CN(C)c1ccccc1O[C]=O | 387.9 |
| C-H | [CH2]N(C)c1ccccc1OC(C)=O + hydrogen atom, [H] | 382.6 |
| C-O | acetyl radical, C[C]=O + CN(C)c1ccccc1[O] | 289.0 |
| C-N | C[N]c1ccccc1OC(C)=O + methyl radical, [CH3] | 288.2 |